Proton affinities (computed, gas phase, 298.15 K, ±0.02 eV)

CC(CCCO)C(C)(C)C:

ion formed	atom	proton affinity (eV)
CC(CCC[OH2+])C(C)(C)C	O	8.395

C=CCC(c1ccccc1)S(C)=O:

ion formed	atom	proton affinity (eV)
C=CCC(c1ccccc1)S(C)=[OH+]	O	9.474

CP(C)CNC(=O)C(N)c1ccc(Cl)cc1:

ion formed	atom	proton affinity (eV)
C[PH+](C)CNC(=O)C(N)c1ccc(Cl)cc1	P	10.011
CP(C)CNC(=O)C([NH3+])c1ccc(Cl)cc1	N	9.713
CP(C)CNC(=[OH+])C(N)c1ccc(Cl)cc1	O	9.663

CC(=O)NCC(N)CC(C)C:

ion formed	atom	proton affinity (eV)
CC(=O)NCC([NH3+])CC(C)C	N	10.212

NC1CCN(F)C1:

ion formed	atom	proton affinity (eV)
[NH3+]C1CCN(F)C1	N	9.538
NC1CC[NH+](F)C1	N	9.274

O=C(O)CNCO:

ion formed	atom	proton affinity (eV)
O=C(O)C[NH2+]CO	N	9.313

COc1ccc(CC(=O)OC(C)=O)cc1:

ion formed	atom	proton affinity (eV)
COc1ccc(CC(=[OH+])OC(C)=O)cc1	O	8.858
COc1ccc(CC(=O)OC(C)=[OH+])cc1	O	8.813
C[OH+]c1ccc(CC(=O)OC(C)=O)cc1	O	8.161

Cc1n[nH]c(C)n1:

ion formed	atom	proton affinity (eV)
Cc1n[nH]c(C)[nH+]1	N	9.683
Cc1nc(C)[nH+][nH]1	N	9.256